Conformers, calculated (gas phase, atoms numbered as in the SMILES, hydrogens last, from a machine-learned potential, ±0.1 kcal/mol):

**C#Cc1nnn([C@@](O)(C(F)F)[C@H]2CCCc3c(CC)cccc32)n1**

conformer: shape, energy above the lowest (kcal/mol)
- 1: N5-N6-C7-O8 -21°; N6-C7-O8-H26 48°; N6-C7-C9-F10 -56°; N6-C7-C12-C13 54°; C16-C17-C18-C19 -179°, 0.00
- 2: N5-N6-C7-O8 -2°; N6-C7-O8-H26 44°; N6-C7-C9-F10 -176°; N6-C7-C12-C13 -99°; C16-C17-C18-C19 86°, 0.83
- 3: N5-N6-C7-O8 -137°; N6-C7-O8-H26 -72°; N6-C7-C9-F10 177°; N6-C7-C12-C13 -51°; C16-C17-C18-C19 -177°, 1.17
- 4: N5-N6-C7-O8 61°; N6-C7-O8-H26 71°; N6-C7-C9-F10 171°; N6-C7-C12-C13 158°; C16-C17-C18-C19 72°, 1.50

**C#Cc1nnn([C@@](OC)(OCc2ncsn2)[C@@H](O)NCCO)n1**

- 1: N5-N6-C7-O8 54°; N6-C7-O8-C9 -168°; N6-C7-O10-C11 -66°; C7-O10-C11-C12 -126°; O10-C11-C12-N13 -166°; hydrogen bond O22-H···O18 2.11 Å, 0.00
- 2: N5-N6-C7-O8 62°; N6-C7-O8-C9 58°; N6-C7-O10-C11 -170°; C7-O10-C11-C12 154°; O10-C11-C12-N13 86°; hydrogen bond O22-H···O18 1.89 Å, 0.08
- 3: N5-N6-C7-O8 13°; N6-C7-O8-C9 74°; N6-C7-O10-C11 104°; C7-O10-C11-C12 -77°; O10-C11-C12-N13 102°, 0.79
- 4: N5-N6-C7-O8 -40°; N6-C7-O8-C9 -173°; N6-C7-O10-C11 -62°; C7-O10-C11-C12 97°; O10-C11-C12-N13 178°; hydrogen bond O18-H···N23 2.04 Å, 2.53
- 5: N5-N6-C7-O8 85°; N6-C7-O8-C9 77°; N6-C7-O10-C11 81°; C7-O10-C11-C12 -82°; O10-C11-C12-N13 87°; hydrogen bond O18-H···O22 1.98 Å; hydrogen bond N19-H···N13 2.12 Å, 2.55